**Computed isomers (isolated molecules, 298.15 K)**

C17H16N4O3 (±4 kJ/mol)

| isomer | ΔH relative to the lowest isomer listed (kJ/mol) |
| --- | --- |
| C=Cc1cccc(C#N)c1C(/C=C/CCO)=C(/OC)c1nnno1 | 420 |
| NN[C@H]1CC[C@@H](OC(=O)c2cnc3ccccc3c2)c2nocc21 | 195 |
| CNc1nc([C@H](O)c2ccccc2/C=N/O)c2ccc(O)cc2n1 | 102 |
| CCOc1cc(Oc2cnnc(NC(C)=O)n2)c2ccccc2c1 | 64 |
| O=C(Nc1ccc(OCOc2ccccc2)cc1)Nc1c[nH]cn1 | 0 |

C16H32ClFN2O2SSi (±1.4 kJ/mol)

| isomer | ΔH relative to the lowest isomer listed (kJ/mol) |
| --- | --- |
| C[C@H](CCl)[C@@H]1[C@H](F)[C@H](CO)N([Si](C)(C)C)[C@@H]2SC[C@H](OCN)[C@@]12C | 31 |
| C[C@H](CCl)[C@@H]1[C@H](F)[C@H](CO)N([Si](C)(C)C)[C@H]2SC[C@@H](OCN)[C@]12C | 28 |
| C[C@H](CCl)[C@H]1[C@@H](F)[C@H](CO)N([Si](C)(C)C)[C@H]2SC[C@@H](OCN)[C@]12C | 12 |
| C[C@H](CCl)[C@H]1[C@@H](F)[C@H](CO)N([Si](C)(C)C)[C@H]2SC[C@H](OCN)[C@]12C | 0 |

C12H19F3N4O3 (±4 kJ/mol)

| isomer | ΔH relative to the lowest isomer listed (kJ/mol) |
| --- | --- |
| CC(C)(CNO)COC(=O)n1ncnc1C(F)(F)C(C)(C)F | 125 |
| CCOc1nc(NN)c(CCO)c(C(C)(C)OC(F)(F)F)n1 | 0 |